## Computed electron affinities of radicals (isolated molecules, 298.15 K, ±0.5 kcal/mol)

radical: anion, electron affinity (kcal/mol)
C[CH]C(=O)NCC=O: C[CH-]C(=O)NCC=O, 36.6
CCC(=O)[N]CC=O: CCC(=O)[N-]CC=O, 70.8
CCC(=O)N[CH]C=O: CCC(=O)N[CH-]C=O, 42.6
C[CH]C(=O)NCCN: C[CH-]C(=O)NCCN, 32.8
CCC(=O)[N]CCN: CCC(=O)[N-]CCN, 64.2
CCC(=O)NCC[NH]: CCC(=O)NCC[NH-], 32.8
C[CH]C(=O)NCCO: C[CH-]C(=O)NCCO, 40.8
CCC(=O)[N]CCO: CCC(=O)[N-]CCO, 70.0
CCC(=O)NCC[O]: CCC(=O)NCC[O-], 53.4
C[CH]C(=O)NCN(C)C: C[CH-]C(=O)NCN(C)C, 32.7
CCC(=O)[N]CN(C)C: CCC(=O)[N-]CN(C)C, 63.0
C[CH]C(=O)NCO: C[CH-]C(=O)NCO, 38.7
CCC(=O)[N]CO: CCC(=O)[N-]CO, 68.8
CCC(=O)NC[O]: CCC(=O)NC[O-], 58.4
C[CH]C(=O)NCSC: C[CH-]C(=O)NCSC, 37.1
CCC(=O)[N]CSC: CCC(=O)[N-]CSC, 67.2